Computed bond dissociation enthalpy by substituent (isolated molecules, 298.15 K, machine-learned potential, ±2 kJ/mol):

{"substituent": "hydroxymethyl", "molecule": "CC(C)(C)C(O)CCO", "product": "CC(C)(C)[C](O)CCO + [H]", "bond_dissociation_enthalpy_kj_per_mol": 389.4}
{"substituent": "methoxymethyl", "molecule": "COCCC(O)C(C)(C)C", "product": "COCC[C](O)C(C)(C)C + [H]", "bond_dissociation_enthalpy_kj_per_mol": 389.5}
{"substituent": "fluoromethyl", "molecule": "CC(C)(C)C(O)CCF", "product": "CC(C)(C)[C](O)CCF + [H]", "bond_dissociation_enthalpy_kj_per_mol": 390.9}
{"substituent": "acetyl", "molecule": "CC(=O)CC(O)C(C)(C)C", "product": "CC(=O)C[C](O)C(C)(C)C + [H]", "bond_dissociation_enthalpy_kj_per_mol": 392.1}
{"substituent": "H", "molecule": "CC(O)C(C)(C)C", "product": "C[C](O)C(C)(C)C + [H]", "bond_dissociation_enthalpy_kj_per_mol": 393.6}
{"substituent": "cyclobutyl", "molecule": "CC(C)(C)C(O)CC1CCC1", "product": "CC(C)(C)[C](O)CC1CCC1 + [H]", "bond_dissociation_enthalpy_kj_per_mol": 395.1}
{"substituent": "trifluoromethoxy", "molecule": "CC(C)(C)C(O)COC(F)(F)F", "product": "CC(C)(C)[C](O)COC(F)(F)F + [H]", "bond_dissociation_enthalpy_kj_per_mol": 397.1}